## Calculated acidities (gas phase, 298.15 K, ±2 kJ/mol)

### CS(=O)(=O)OCc1cccs1

ion formed,atom,deprotonation enthalpy (kJ/mol)
[CH2-]S(=O)(=O)OCc1cccs1,C,1504.0

### CC(=O)OCOC[Si](C)(C)C

ion formed,atom,deprotonation enthalpy (kJ/mol)
[CH2-]C(=O)OCOC[Si](C)(C)C,C,1530.7

### C#Cc1ccc(-c2ccccc2)nc1

ion formed,atom,deprotonation enthalpy (kJ/mol)
[C-]#Cc1ccc(-c2ccccc2)nc1,C,1526.3

### C=C(C)CNC(=O)C(N)Oc1ccccc1

ion formed,atom,deprotonation enthalpy (kJ/mol)
C=C(C)C[N-]C(=O)C(N)Oc1ccccc1,N,1453.0
C=C(C)CNC(=O)[C-](N)Oc1ccccc1,C,1541.2

### O=C(NCS)c1cccc(CO)c1

ion formed,atom,deprotonation enthalpy (kJ/mol)
O=C(NC[S-])c1cccc(CO)c1,S,1426.2
O=C([N-]CS)c1cccc(CO)c1,N,1432.7
O=C(NCS)c1cccc(C[O-])c1,O,1505.3

### CC(=O)c1ccc(Cc2ccccc2)cn1

ion formed,atom,deprotonation enthalpy (kJ/mol)
[CH2-]C(=O)c1ccc(Cc2ccccc2)cn1,C,1516.3

### CC(=O)Oc1cc2ccc(CO)cc2o1

ion formed,atom,deprotonation enthalpy (kJ/mol)
[CH2-]C(=O)Oc1cc2ccc(CO)cc2o1,C,1470.7
CC(=O)Oc1cc2ccc(C[O-])cc2o1,O,1531.1

### OCc1cc(-c2ccccc2)n[nH]1

ion formed,atom,deprotonation enthalpy (kJ/mol)
OCc1cc(-c2ccccc2)n[n-]1,N,1423.1
[O-]Cc1cc(-c2ccccc2)n[nH]1,O,1491.3

### N#CC(O)=CC(=O)CCCl

ion formed,atom,deprotonation enthalpy (kJ/mol)
N#CC([O-])=CC(=O)CCCl,O,1334.0

### CC(O)CO

ion formed,atom,deprotonation enthalpy (kJ/mol)
CC([O-])CO,O,1521.3
CC(O)C[O-],O,1525.2